**Vibrations of CS[C@@](N)(c1nn[nH]n1)C(C)C, C6H13N5S, computed (isolated molecules, harmonic)**

Frequencies (harmonic, cm-1): 62, 80, 98, 109, 169, 190, 200, 212, 234, 258, 296, 316, 325, 341, 357, 399, 441, 495, 590, 643, 732, 734, 768, 819, 862, 885, 938, 960, 977, 983, 988, 1036, 1063, 1081, 1144, 1153, 1186, 1197, 1230, 1253, 1300, 1352, 1352, 1362, 1383, 1402, 1419, 1476, 1488, 1495, 1496, 1501, 1512, 1524, 1541, 1656, 3036, 3044, 3044, 3067, 3109, 3118, 3124, 3132, 3137, 3146, 3511, 3600, 3664
Zero-point energy: 543 kJ/mol
Entropy at 298.15 K (vibrations below 60 cm^-1 counted as 60): 469.2 J/(mol K)
Rotational constants (GHz): 1.146, 0.706, 0.599